Calculated reaction thermochemistry (isolated molecules, 298.15 K, machine-learned potential, ±3 kJ/mol)

reaction: type; ΔH (kJ/mol); Gibbs energy of reaction (kJ/mol)
Cc1ccc(C(=O)OO)cc1 + O[N+](=O)[O-] (nitric acid) -> Cc1ccc(C(=O)OO)cc1[N+](=O)[O-] + O (water): nitration of the aromatic ring with nitric acid; -111; -101
Cc1ccc(C(=O)OO)cc1 + ClCl (chlorine) -> O=C(OO)c1ccc(CCl)cc1 + Cl (hydrogen chloride): chlorination of a saturated carbon; -109; -105
Cc1ccc(C(=O)OO)cc1 + CSC (dimethyl sulfide) -> Cc1ccc(C(=O)O)cc1 + CS(C)=O (dimethyl sulfoxide): oxidation of dimethyl sulfide by the hydroperoxide; -201; -201
Cc1ccc(C(=O)OO)cc1 + ClCl (chlorine) -> Cc1ccc(C(=O)OO)c(Cl)c1 + Cl (hydrogen chloride): chlorination of the aromatic ring; -101; -99
Cc1ccc(C(=O)OO)cc1 + [H][H] (hydrogen) -> Cc1ccc(C(=O)O)cc1 + O (water): reduction of the hydroperoxide with hydrogen; -329; -339
Cc1ccc(C(=O)OO)cc1 + ClCl (chlorine) -> Cc1ccc(C(=O)OO)cc1Cl + Cl (hydrogen chloride): chlorination of the aromatic ring; -122; -117
Cc1ccc(C(=O)OO)cc1 + C (methane) -> Cc1ccc(C)cc1 + O=COO (performic acid): exchange of groups with methane; 47; 37
Cc1ccc(C(=O)OO)cc1 + O[N+](=O)[O-] (nitric acid) -> Cc1ccc(C(=O)OO)c([N+](=O)[O-])c1 + O (water): nitration of the aromatic ring with nitric acid; -93; -86
Cc1ccc(CC#N)cc1 + ClCl (chlorine) -> Cc1ccc(CC#N)cc1Cl + Cl (hydrogen chloride): chlorination of the aromatic ring; -125; -120
Cc1ccc(CC#N)cc1 + O[N+](=O)[O-] (nitric acid) -> Cc1ccc(CC#N)cc1[N+](=O)[O-] + O (water): nitration of the aromatic ring with nitric acid; -119; -109
Cc1ccc(CC#N)cc1 + O (water) -> Cc1ccc(CC(N)=O)cc1: addition of water to the C≡N bond; -80; -33
Cc1ccc(CC#N)cc1 + ClCl (chlorine) -> Cc1ccc(C(Cl)C#N)cc1 + Cl (hydrogen chloride): chlorination of a saturated carbon; -100; -97
Cc1ccc(CC#N)cc1 + C (methane) -> C#N (hydrogen cyanide) + CCc1ccc(C)cc1: exchange of groups with methane; 35; 33
Cc1ccc(CC#N)cc1 + O[N+](=O)[O-] (nitric acid) -> Cc1ccc(CC#N)c([N+](=O)[O-])c1 + O (water): nitration of the aromatic ring with nitric acid; -120; -112
Cc1ccc(CC#N)cc1 + ClCl (chlorine) -> Cc1ccc(CC#N)c(Cl)c1 + Cl (hydrogen chloride): chlorination of the aromatic ring; -128; -125
Cc1ccc(CC#N)cc1 + ClCl (chlorine) -> N#CCc1ccc(CCl)cc1 + Cl (hydrogen chloride): chlorination of a saturated carbon; -113; -108
Cc1ccc(CCl)cc1 + C (methane) -> CCl (chloromethane) + Cc1ccc(C)cc1: exchange of groups with methane; 14; 9
Cc1ccc(CCl)cc1 + ClCl (chlorine) -> Cc1ccc(C(Cl)Cl)cc1 + Cl (hydrogen chloride): chlorination of a saturated carbon; -110; -106
Cc1ccc(CCl)cc1 + ClCl (chlorine) -> Cc1ccc(CCl)c(Cl)c1 + Cl (hydrogen chloride): chlorination of the aromatic ring; -123; -120
Cc1ccc(CCl)cc1 + O[N+](=O)[O-] (nitric acid) -> Cc1ccc(CCl)cc1[N+](=O)[O-] + O (water): nitration of the aromatic ring with nitric acid; -118; -108
Cc1ccc(CCl)cc1 + ClCl (chlorine) -> Cc1ccc(CCl)cc1Cl + Cl (hydrogen chloride): chlorination of the aromatic ring; -125; -120
Cc1ccc(CCl)cc1 + ClCl (chlorine) -> ClCc1ccc(CCl)cc1 + Cl (hydrogen chloride): chlorination of a saturated carbon; -113; -107
Cc1ccc(CCl)cc1 + O[N+](=O)[O-] (nitric acid) -> Cc1ccc(CCl)c([N+](=O)[O-])c1 + O (water): nitration of the aromatic ring with nitric acid; -114; -107
Cc1ccc(CCl)cc1 + O (water) -> Cc1ccc(CO)cc1 + Cl (hydrogen chloride): exchange of chlorine for hydroxyl; 25; 27